Geometry (computed, isolated molecules, Å, at the energy minimum)

29
C12H11N3O3
C -3.20 -2.46 2.91
C -1.34 0.29 1.24
O 0.31 -0.19 -0.19
C 3.61 3.67 -3.52
H 0.27 2.19 -1.55
O 1.85 4.35 -2.06
C 2.50 3.44 -2.53
H -0.93 -4.39 1.28
H -3.29 -0.33 2.82
C -1.68 -1.09 1.62
O 1.93 -0.43 -1.64
C -1.44 -3.49 1.62
C -2.97 -4.90 2.91
C -2.77 -1.22 2.48
H 3.25 4.32 -4.31
N -0.47 0.80 0.45
H -0.17 -2.18 0.52
C -1.01 -2.25 1.19
C 1.22 0.34 -1.06
H 2.80 1.39 -2.57
H -4.05 -2.55 3.58
N -3.33 -5.95 3.26
H 3.99 2.74 -3.96
C -2.54 -3.61 2.48
H 4.43 4.18 -3.02
H 1.44 2.30 -0.26
N 2.27 2.15 -2.18
H -1.93 1.06 1.72
C 1.25 1.83 -1.23

Structure: CC(=O)NCC(=O)O/N=C\c1ccc(C#N)cc1